# Computed bond dissociation enthalpy by substituent (gas phase, 298.15 K, ±2 kJ/mol)

substituent: molecule | product | bond dissociation enthalpy (kJ/mol)
- dimethylamino: CN(C)c1ccc2ccc(C(C)(C)C)cc2n1 | CN(C)c1ccc2ccc(C(C)(C)C)[c]c2n1 + [H] | 474.0
- amino: CC(C)(C)c1ccc2ccc(N)nc2c1 | CC(C)(C)c1[c]c2nc(N)ccc2cc1 + [H] | 474.6
- methoxy: COc1ccc2ccc(C(C)(C)C)cc2n1 | COc1ccc2ccc(C(C)(C)C)[c]c2n1 + [H] | 474.6
- methylthio: CSc1ccc2ccc(C(C)(C)C)cc2n1 | CSc1ccc2ccc(C(C)(C)C)[c]c2n1 + [H] | 474.8
- aminomethyl: CC(C)(C)c1ccc2ccc(CN)nc2c1 | CC(C)(C)c1[c]c2nc(CN)ccc2cc1 + [H] | 474.8
- cyclopropyl: CC(C)(C)c1ccc2ccc(C3CC3)nc2c1 | CC(C)(C)c1[c]c2nc(C3CC3)ccc2cc1 + [H] | 474.9
- acetamido: CC(=O)Nc1ccc2ccc(C(C)(C)C)cc2n1 | CC(=O)Nc1ccc2ccc(C(C)(C)C)[c]c2n1 + [H] | 474.9
- tert-butyl: CC(C)(C)c1ccc2ccc(C(C)(C)C)nc2c1 | CC(C)(C)c1[c]c2nc(C(C)(C)C)ccc2cc1 + [H] | 474.9
- carbamoyl: CC(C)(C)c1ccc2ccc(C(N)=O)nc2c1 | CC(C)(C)c1[c]c2nc(C(N)=O)ccc2cc1 + [H] | 474.9
- isopropyl: CC(C)c1ccc2ccc(C(C)(C)C)cc2n1 | CC(C)c1ccc2ccc(C(C)(C)C)[c]c2n1 + [H] | 475.0
- hydroxy: CC(C)(C)c1ccc2ccc(O)nc2c1 | CC(C)(C)c1[c]c2nc(O)ccc2cc1 + [H] | 475.0
- methyl: Cc1ccc2ccc(C(C)(C)C)cc2n1 | Cc1ccc2ccc(C(C)(C)C)[c]c2n1 + [H] | 475.0
- ethyl: CCc1ccc2ccc(C(C)(C)C)cc2n1 | CCc1ccc2ccc(C(C)(C)C)[c]c2n1 + [H] | 475.1
- vinyl: C=Cc1ccc2ccc(C(C)(C)C)cc2n1 | C=Cc1ccc2ccc(C(C)(C)C)[c]c2n1 + [H] | 475.2
- hydroxymethyl: CC(C)(C)c1ccc2ccc(CO)nc2c1 | CC(C)(C)c1[c]c2nc(CO)ccc2cc1 + [H] | 475.3
- H: CC(C)(C)c1ccc2cccnc2c1 | CC(C)(C)c1[c]c2ncccc2cc1 + [H] | 475.6
- acetyl: CC(=O)c1ccc2ccc(C(C)(C)C)cc2n1 | CC(=O)c1ccc2ccc(C(C)(C)C)[c]c2n1 + [H] | 475.6
- mercapto: CC(C)(C)c1ccc2ccc(S)nc2c1 | CC(C)(C)c1[c]c2nc(S)ccc2cc1 + [H] | 475.6
- carboxy: CC(C)(C)c1ccc2ccc(C(=O)O)nc2c1 | CC(C)(C)c1[c]c2nc(C(=O)O)ccc2cc1 + [H] | 475.8
- acetoxy: CC(=O)Oc1ccc2ccc(C(C)(C)C)cc2n1 | CC(=O)Oc1ccc2ccc(C(C)(C)C)[c]c2n1 + [H] | 476.0
- formyl: CC(C)(C)c1ccc2ccc(C=O)nc2c1 | CC(C)(C)c1[c]c2nc(C=O)ccc2cc1 + [H] | 476.2
- ethynyl: C#Cc1ccc2ccc(C(C)(C)C)cc2n1 | C#Cc1ccc2ccc(C(C)(C)C)[c]c2n1 + [H] | 476.3
- methoxycarbonyl: COC(=O)c1ccc2ccc(C(C)(C)C)cc2n1 | COC(=O)c1ccc2ccc(C(C)(C)C)[c]c2n1 + [H] | 476.3
- methylsulfonyl: CC(C)(C)c1ccc2ccc(S(C)(=O)=O)nc2c1 | CC(C)(C)c1[c]c2nc(S(C)(=O)=O)ccc2cc1 + [H] | 476.4
- fluoro: CC(C)(C)c1ccc2ccc(F)nc2c1 | CC(C)(C)c1[c]c2nc(F)ccc2cc1 + [H] | 476.4
- chloro: CC(C)(C)c1ccc2ccc(Cl)nc2c1 | CC(C)(C)c1[c]c2nc(Cl)ccc2cc1 + [H] | 476.5
- bromo: CC(C)(C)c1ccc2ccc(Br)nc2c1 | CC(C)(C)c1[c]c2nc(Br)ccc2cc1 + [H] | 476.8
- trifluoromethyl: CC(C)(C)c1ccc2ccc(C(F)(F)F)nc2c1 | CC(C)(C)c1[c]c2nc(C(F)(F)F)ccc2cc1 + [H] | 477.0
- cyano: CC(C)(C)c1ccc2ccc(C#N)nc2c1 | CC(C)(C)c1[c]c2nc(C#N)ccc2cc1 + [H] | 477.5
- nitro: CC(C)(C)c1ccc2ccc([N+](=O)[O-])nc2c1 | CC(C)(C)c1[c]c2nc([N+](=O)[O-])ccc2cc1 + [H] | 478.1

- dimethylamino: CCNC(=O)c1cccc(N(C)C)c1 | CCNC(=O)c1c[c]cc(N(C)C)c1 + [H] | 469.8
- tert-butyl: CCNC(=O)c1cccc(C(C)(C)C)c1 | CCNC(=O)c1c[c]cc(C(C)(C)C)c1 + [H] | 470.5
- cyclopropyl: CCNC(=O)c1cccc(C2CC2)c1 | CCNC(=O)c1c[c]cc(C2CC2)c1 + [H] | 470.7
- benzyl: CCNC(=O)c1cccc(Cc2ccccc2)c1 | CCNC(=O)c1c[c]cc(Cc2ccccc2)c1 + [H] | 470.9
- isopropyl: CCNC(=O)c1cccc(C(C)C)c1 | CCNC(=O)c1c[c]cc(C(C)C)c1 + [H] | 471.0
- amino: CCNC(=O)c1cccc(N)c1 | CCNC(=O)c1c[c]cc(N)c1 + [H] | 471.1
- ethyl: CCNC(=O)c1cccc(CC)c1 | CCNC(=O)c1c[c]cc(CC)c1 + [H] | 471.2
- methyl: CCNC(=O)c1cccc(C)c1 | CCNC(=O)c1c[c]cc(C)c1 + [H] | 471.3
- aminomethyl: CCNC(=O)c1cccc(CN)c1 | CCNC(=O)c1c[c]cc(CN)c1 + [H] | 471.3
- hydroxymethyl: CCNC(=O)c1cccc(CO)c1 | CCNC(=O)c1c[c]cc(CO)c1 + [H] | 471.3
- phenyl: CCNC(=O)c1cccc(-c2ccccc2)c1 | CCNC(=O)c1c[c]cc(-c2ccccc2)c1 + [H] | 471.6
- methoxy: CCNC(=O)c1cccc(OC)c1 | CCNC(=O)c1c[c]cc(OC)c1 + [H] | 471.7
- H: CCNC(=O)c1ccccc1 | CCNC(=O)c1c[c]ccc1 + [H] | 471.7
- methylthio: CCNC(=O)c1cccc(SC)c1 | CCNC(=O)c1c[c]cc(SC)c1 + [H] | 471.8
- vinyl: C=Cc1cccc(C(=O)NCC)c1 | C=Cc1c[c]cc(C(=O)NCC)c1 + [H] | 471.8
- hydroxy: CCNC(=O)c1cccc(O)c1 | CCNC(=O)c1c[c]cc(O)c1 + [H] | 472.1
- mercapto: CCNC(=O)c1cccc(S)c1 | CCNC(=O)c1c[c]cc(S)c1 + [H] | 472.2
- bromo: CCNC(=O)c1cccc(Br)c1 | CCNC(=O)c1c[c]cc(Br)c1 + [H] | 472.3
- acetamido: CCNC(=O)c1cccc(NC(C)=O)c1 | CCNC(=O)c1c[c]cc(NC(C)=O)c1 + [H] | 472.3
- chloro: CCNC(=O)c1cccc(Cl)c1 | CCNC(=O)c1c[c]cc(Cl)c1 + [H] | 472.7
- carbamoyl: CCNC(=O)c1cccc(C(N)=O)c1 | CCNC(=O)c1c[c]cc(C(N)=O)c1 + [H] | 472.7
- acetyl: CCNC(=O)c1cccc(C(C)=O)c1 | CCNC(=O)c1c[c]cc(C(C)=O)c1 + [H] | 472.8
- ethynyl: C#Cc1cccc(C(=O)NCC)c1 | C#Cc1c[c]cc(C(=O)NCC)c1 + [H] | 472.9
- acetoxy: CCNC(=O)c1cccc(OC(C)=O)c1 | CCNC(=O)c1c[c]cc(OC(C)=O)c1 + [H] | 473.0
- methoxycarbonyl: CCNC(=O)c1cccc(C(=O)OC)c1 | CCNC(=O)c1c[c]cc(C(=O)OC)c1 + [H] | 473.1
- fluoro: CCNC(=O)c1cccc(F)c1 | CCNC(=O)c1c[c]cc(F)c1 + [H] | 473.3
- carboxy: CCNC(=O)c1cccc(C(=O)O)c1 | CCNC(=O)c1c[c]cc(C(=O)O)c1 + [H] | 473.4
- formyl: CCNC(=O)c1cccc(C=O)c1 | CCNC(=O)c1c[c]cc(C=O)c1 + [H] | 473.6
- methylsulfonyl: CCNC(=O)c1cccc(S(C)(=O)=O)c1 | CCNC(=O)c1c[c]cc(S(C)(=O)=O)c1 + [H] | 474.1
- trifluoromethyl: CCNC(=O)c1cccc(C(F)(F)F)c1 | CCNC(=O)c1c[c]cc(C(F)(F)F)c1 + [H] | 474.5
- cyano: CCNC(=O)c1cccc(C#N)c1 | CCNC(=O)c1c[c]cc(C#N)c1 + [H] | 474.8
- nitro: CCNC(=O)c1cccc([N+](=O)[O-])c1 | CCNC(=O)c1c[c]cc([N+](=O)[O-])c1 + [H] | 475.3

- 4-fluorophenyl: O=[N+]([O-])C1=CC1c1ccc(F)cc1 | O=[N+]([O-])C1=C[C]1c1ccc(F)cc1 + [H] | 349.8
- 4-nitrophenyl: O=[N+]([O-])C1=CC1c1ccc([N+](=O)[O-])cc1 | O=[N+]([O-])C1=C[C]1c1ccc([N+](=O)[O-])cc1 + [H] | 357.8
- allyl: C=CCC1C=C1[N+](=O)[O-] | C=CC[C]1C=C1[N+](=O)[O-] + [H] | 364.1
- hydroxymethyl: O=[N+]([O-])C1=CC1CO | O=[N+]([O-])C1=C[C]1CO + [H] | 369.1
- cyanomethyl: N#CCC1C=C1[N+](=O)[O-] | N#CC[C]1C=C1[N+](=O)[O-] + [H] | 377.9
- H: O=[N+]([O-])C1=CC1 | O=[N+]([O-])C1=C[CH]1 + [H] | 381.0
- methylsulfonyl: CS(=O)(=O)C1C=C1[N+](=O)[O-] | CS(=O)(=O)[C]1C=C1[N+](=O)[O-] + [H] | 425.1